## Enthalpies of isomers (computed, gas phase, 298.15 K)

### C9H13BrN2 (±0.02 eV)

isomer                    relative enthalpy (eV)
Nc1ccc(CC[C@@H](N)Br)cc1  0.000
NC[C@@H](Br)Cc1ccc(N)cc1  0.186
NCC[C@@H](Br)c1ccc(N)cc1  0.251
NC[C@@H](CBr)c1ccc(N)cc1  0.293
CN(C)c1cccc(NCBr)c1       0.836

### C10H13NO3 (±0.03 eV)

isomer                      relative enthalpy (eV)
NCOC(=O)[C@@H](O)Cc1ccccc1  0.000
CC(=O)CC(=O)N(C)Cc1ccco1    0.865
CN(C)CC(=O)C(=O)Cc1ccco1    1.937

### C11H19BO4S (±0.012 eV)

isomer                                         relative enthalpy (eV)
OB(O)[C@@H]1CCC[C@]23CCC[C@@]2(S)OCO[C@@H]13   0.000
OB(O)[C@@H]1CCC[C@]23CCC[C@@]2(S)OCO[C@H]13    0.279
OB(O)[C@@H]1CCC[C@@]23CCC[C@@]2(S)OCO[C@@H]13  0.799
OB(O)[C@@H]1CCC[C@@]23CCC[C@@]2(S)OCO[C@H]13   1.358

### C4H5ClO2 (±0.007 eV)

isomer                   relative enthalpy (eV)
O=C(O)[C@@H]1C[C@H]1Cl   0.000
O=C(O)[C@@H]1C[C@@H]1Cl  0.113

### C7H10O (±0.016 eV)

isomer            relative enthalpy (eV)
C=C(C)C#CCOC      0.000
CCCC#C[C@@H]1CO1  0.175
C=CCC#CCOC        0.210

### C10H15F3 (±0.01 eV)

isomer                             relative enthalpy (eV)
FC(F)(F)[C@@H]1CCC[C@H](C2CC2)C1   0.000
FC(F)(F)[C@@H]1CCC[C@@H](C2CC2)C1  0.064